Electron affinities of radicals (calculated, gas phase, 298.15 K, machine-learned potential, ±0.6 kcal/mol)

radical	anion	electron affinity (kcal/mol)
[CH2]C(=O)NC1CN(N(C)C)CCO1	[CH2-]C(=O)NC1CN(N(C)C)CCO1	38.9
CC(=O)[N]C1CN(N(C)C)CCO1	CC(=O)[N-]C1CN(N(C)C)CCO1	67.7